Geometry of Cc1cccc(OCC=O)c1, C9H10O2, calculated (gas phase, Å, at the energy minimum)

21
Cc1cccc(OCC=O)c1 C9H10O2
H -0.6687 -1.8493 -0.9670
H -3.7670 -0.0641 -0.7286
H 1.7552 -2.1709 -0.8648
H 2.0650 3.0777 0.7222
C -2.7863 -0.5326 -0.6518
O -1.9096 0.4795 -0.2146
H 3.4804 2.1141 0.2904
C 0.2634 1.1964 0.2441
C -0.5747 0.1763 -0.2071
C 1.3376 -1.2247 -0.5507
H -0.1851 2.1337 0.5448
H -2.5156 -0.9257 -1.6334
C -0.0453 -1.0443 -0.6095
C 2.1715 -0.2157 -0.1015
C 1.6365 1.0119 0.3041
O -3.3736 -2.7354 0.0739
H 2.7505 1.9439 1.8815
C -2.8911 -1.6663 0.3477
H 3.2411 -0.3721 -0.0647
C 2.5320 2.1004 0.8245
H -2.5165 -1.4328 1.3603

Rotational constants (GHz): 2.750, 0.596, 0.519